**Reaction enthalpies from bond strengths, calculated (gas phase, 298.15 K, bond dissociation enthalpies in kJ/mol, from a machine-learned potential, ±2 kJ/mol)**

NC(=O)c1ncccc1Cl + C (methane) → CC(=O)c1ncccc1Cl + N (ammonia); broken C-N in NC(=O)c1ncccc1Cl 425.3, C-H in C (methane) 438.0; formed C-C in CC(=O)c1ncccc1Cl 359.6, N-H in N (ammonia) 448.6; ΔH 863.3 - 808.2 = 55.1 kJ/mol

NCc1cccnc1Br + S (hydrogen sulfide) → NCS + Brc1ccccn1 (2-bromopyridine); broken C-C in NCc1cccnc1Br 409.5, S-H in S (hydrogen sulfide) 380.5; formed C-S in NCS 288.9, C-H in Brc1ccccn1 (2-bromopyridine) 478.2; ΔH 790.0 - 767.1 = 22.9 kJ/mol